Calculated geometry (isolated molecules, Å, at the energy minimum):

19
C8H9NS
C 0.07 -1.62 0.63
H -1.82 -2.29 -0.09
C -1.34 -1.36 0.21
N -0.09 2.14 1.84
C 0.99 0.19 -0.82
C 0.61 1.89 0.95
C -0.40 0.32 -1.36
C 1.45 1.52 -0.19
H 2.10 -1.16 0.53
H 1.42 2.32 -0.92
H -2.43 -0.20 -1.31
H 1.68 0.01 -1.65
H -1.69 0.29 1.89
H 0.21 -2.40 1.37
S -2.37 -0.84 1.64
C 1.11 -0.93 0.17
H -0.55 1.05 -2.16
C -1.44 -0.36 -0.90
H 2.48 1.43 0.16
SMILES: N#CC[C@@H]1C=C[C@H](S)C=C1

19
C8H9NS
H -2.38 -0.21 0.08
C -1.88 -0.43 1.02
C 0.21 -1.11 -0.19
N -2.40 -2.90 1.72
C 0.87 -0.67 -1.26
H 1.25 -1.37 -1.99
C 0.58 1.68 -0.47
H 0.04 -2.17 -0.07
C -2.19 -1.80 1.41
H 0.09 -0.48 1.83
H 3.27 0.62 -0.39
H 0.83 1.07 -2.49
H -0.47 1.95 1.31
C -0.09 1.23 0.59
S 2.99 1.04 -1.63
H -2.28 0.25 1.78
C -0.36 -0.21 0.87
C 1.17 0.77 -1.50
H 0.75 2.74 -0.61
SMILES: N#CC[C@@H]1C=C[C@@H](S)C=C1

30
C11H17NO
C -0.62 -1.02 1.38
C 1.18 -2.23 -0.55
H 0.90 4.38 -0.69
C -0.18 1.27 0.41
C 0.68 -0.81 -0.76
H -0.75 -0.58 2.36
H -0.23 -0.83 -1.38
O -0.48 1.74 1.73
H -4.00 -1.23 -0.23
H 1.34 -2.72 -1.51
C -1.95 -1.08 0.74
C 0.79 2.19 -0.26
H 2.14 -2.20 -0.03
H -0.73 -3.17 -0.28
N -0.02 -2.35 1.55
H 1.26 -0.09 1.18
H 0.60 -4.02 0.51
H 1.78 2.21 0.19
H -0.67 2.67 1.66
C 0.71 2.43 -1.74
H -0.62 -2.90 2.15
C 0.35 -0.15 0.58
H -0.79 3.69 -0.70
C 0.20 -3.04 0.29
H -1.10 1.24 -0.18
C 0.27 3.51 -0.79
H 1.63 2.57 -2.28
C -3.04 -1.16 0.22
H -0.06 1.90 -2.28
H 1.42 -0.22 -1.30
SMILES: C#C[C@H]1NCCC[C@H]1[C@@H](O)C1CC1

28
C11H15NO
H -0.14 3.33 3.19
H -2.10 -1.06 -0.19
C -0.87 0.53 0.61
C 0.44 2.43 1.34
H 1.28 -3.07 -2.06
N -0.03 -3.88 -0.57
H 0.02 -4.16 -2.62
C 0.24 -3.37 -1.91
H 0.64 -0.57 -1.43
H 2.78 2.31 0.04
H 0.78 1.35 -0.49
O 1.43 3.35 1.22
H -1.70 -2.47 -2.05
C -0.34 -1.02 -1.29
C -0.66 -2.17 -2.19
H 1.67 3.39 -0.84
H -2.02 1.75 3.56
C -1.66 0.66 1.75
C -1.40 1.66 2.68
H 0.16 -3.17 0.12
C -0.35 2.54 2.48
C 2.25 3.26 0.07
H 0.57 -4.66 -0.36
H 2.97 4.07 0.16
C 0.19 1.43 0.41
H -2.48 -0.03 1.91
C -1.15 -0.57 -0.33
H -0.54 -1.87 -3.23
SMILES: COc1cccc(/C=C/CCN)c1

28
C11H15NO
C -1.04 1.25 -2.21
C -1.42 0.35 0.15
H -0.95 -1.89 1.44
H -1.58 0.84 -3.07
H 3.25 0.38 0.19
C -0.89 2.75 -2.44
C 1.20 -1.98 1.48
O 1.35 -3.15 2.15
C -0.08 -0.20 0.46
C -1.83 0.96 -0.97
H -1.88 3.20 -2.55
C 2.39 -1.33 1.12
N -0.10 3.35 -1.36
H -2.87 1.27 -1.00
H 0.49 -4.72 3.06
H 1.08 1.41 -0.38
H -2.16 0.17 0.92
H -0.35 2.92 -3.38
H -0.42 -3.20 3.23
C 1.11 0.45 0.11
C -0.02 -1.41 1.16
H -0.60 3.25 -0.48
C 2.33 -0.13 0.45
C 0.17 -3.82 2.55
H 3.33 -1.79 1.39
H 0.01 4.34 -1.52
H -0.06 0.78 -2.18
H -0.44 -4.09 1.68
SMILES: COc1cccc(/C=C\CCN)c1